Proton affinities, calculated (isolated molecules, 298.15 K, ±2 kJ/mol)

**O=Cc1cccc(NC(=O)CBr)c1**

| ion formed | atom | proton affinity (kJ/mol) |
| --- | --- | --- |
| O=Cc1cccc(NC(=[OH+])CBr)c1 | O | 850.8 |
| O=C(CBr)Nc1cccc(C=[OH+])c1 | O | 842.7 |

**O=Cc1cccc(NC(=O)CC(=O)O)c1**

| ion formed | atom | proton affinity (kJ/mol) |
| --- | --- | --- |
| O=Cc1cccc(NC(=[OH+])CC(=O)O)c1 | O | 882.2 |
| O=C(O)CC(=O)Nc1cccc(C=[OH+])c1 | O | 856.7 |

**O=Cc1cccc(NC(=O)CF)c1**

| ion formed | atom | proton affinity (kJ/mol) |
| --- | --- | --- |
| O=Cc1cccc(NC(=[OH+])CF)c1 | O | 851.8 |
| O=C(CF)Nc1cccc(C=[OH+])c1 | O | 841.7 |

**O=Cc1cccc(NC(=O)CO)c1**

| ion formed | atom | proton affinity (kJ/mol) |
| --- | --- | --- |
| O=Cc1cccc(NC(=[OH+])CO)c1 | O | 870.4 |
| O=C(CO)Nc1cccc(C=[OH+])c1 | O | 855.3 |

**O=Cc1cccc(NC(=O)CS)c1**

| ion formed | atom | proton affinity (kJ/mol) |
| --- | --- | --- |
| O=Cc1cccc(NC(=[OH+])CS)c1 | O | 870.6 |
| O=C(CS)Nc1cccc(C=[OH+])c1 | O | 849.0 |
| O=Cc1cccc(NC(=O)C[SH2+])c1 | S | 789.5 |

**O=Cc1cccc(NC(=O)C[N+](=O)[O-])c1**

| ion formed | atom | proton affinity (kJ/mol) |
| --- | --- | --- |
| O=C(C[N+](=O)[O-])Nc1cccc(C=[OH+])c1 | O | 836.1 |
| O=Cc1cccc(NC(=[OH+])C[N+](=O)[O-])c1 | O | 834.1 |

**BrCNc1cccc(Br)c1**

| ion formed | atom | proton affinity (kJ/mol) |
| --- | --- | --- |
| BrC[NH2+]c1cccc(Br)c1 | N | 852.9 |

**BrCNc1cccc(C2CC2)c1**

| ion formed | atom | proton affinity (kJ/mol) |
| --- | --- | --- |
| BrC[NH2+]c1cccc(C2CC2)c1 | N | 880.6 |